## Bonds broken and formed, computed (isolated molecules, 298.15 K, bond dissociation enthalpies in kcal/mol, machine-learned potential, ±0.5 kcal/mol)

NS(=O)(=O)C1CCCCO1 + CCl → CC1(S(N)(=O)=O)CCCCO1 + Cl; broken C-H in NS(=O)(=O)C1CCCCO1 94.3, C-Cl in CCl 83.6; formed C-C in CC1(S(N)(=O)=O)CCCCO1 87.2, H-Cl in Cl 103.0; ΔH 177.9 - 190.2 = -12.3 kcal/mol

NS(=O)(=O)C1CCCO1 + CCl → CS(N)(=O)=O + ClC1CCCO1; broken S-C in NS(=O)(=O)C1CCCO1 70.7, C-Cl in CCl 83.6; formed S-C in CS(N)(=O)=O 75.5, C-Cl in ClC1CCCO1 83.9; ΔH 154.3 - 159.4 = -5.1 kcal/mol